## Bond strengths of O=Cc1cc2cccc(Cc3ccccc3)c2[nH]1 (computed, isolated molecules, 298.15 K, machine-learned potential, ±0.7 kcal/mol)

bond: radicals formed | bond dissociation enthalpy (kcal/mol)
C-H: O=Cc1cc2cccc([CH]c3ccccc3)c2[nH]1 + hydrogen atom, [H] | 83.9
C-C: [CH2]c1cccc2cc(C=O)[nH]c12 + phenyl radical, [c]1ccccc1 | 91.1
C-H: O=[C]c1cc2cccc(Cc3ccccc3)c2[nH]1 + hydrogen atom, [H] | 92.3
C-C: O=Cc1cc2ccc[c]c2[nH]1 + benzyl radical, [CH2]c1ccccc1 | 94.1
N-H: O=CC1=Cc2cccc(Cc3ccccc3)c2[N]1 + hydrogen atom, [H] | 95.4
C-C: formyl radical, [CH]=O + [c]1cc2cccc(Cc3ccccc3)c2[nH]1 | 108.7
C-H: O=Cc1cc2cccc(Cc3c[c]ccc3)c2[nH]1 + hydrogen atom, [H] | 112.6
C-H: O=Cc1cc2cccc(Cc3[c]cccc3)c2[nH]1 + hydrogen atom, [H] | 112.6
C-H: O=Cc1cc2cc[c]c(Cc3ccccc3)c2[nH]1 + hydrogen atom, [H] | 112.9
C-H: O=Cc1cc2cccc(Cc3cc[c]cc3)c2[nH]1 + hydrogen atom, [H] | 113.0
C-H: O=Cc1cc2c[c]cc(Cc3ccccc3)c2[nH]1 + hydrogen atom, [H] | 113.1
C-H: O=Cc1cc2[c]ccc(Cc3ccccc3)c2[nH]1 + hydrogen atom, [H] | 113.5
C-H: O=Cc1[c]c2cccc(Cc3ccccc3)c2[nH]1 + hydrogen atom, [H] | 120.0